Tautomers (computed, isolated molecules, 298.15 K, machine-learned potential, ±0.4 kcal/mol):

| tautomer A | tautomer B | ΔH (A to B) (kcal/mol) | ΔG (A to B) (kcal/mol) |
| --- | --- | --- | --- |
| O=C(Cc1cn[nH]c1)n1cnnn1 | OC(=Cc1cn[nH]c1)n1cnnn1 | 15.5 | 15.6 |
| Sc1ncccn1 | S=c1nccc[nH]1 | 7.3 | 7.3 |
| O=Cc1cocc1S | O=CC1=COCC1=S | 6.4 | 6.2 |